Relaxed molecules, calculated positions (Å). Atoms in no particular order

C1: at (0.26, 0.94, 1.67)
C2: at (-0.95, -1.13, 0.98)
C3: at (1.61, -0.56, -2.10)
F4: at (1.04, -1.80, -2.04)
H5: at (3.21, 0.67, 0.72)
C6: at (-2.56, -1.10, -0.81)
H7: at (-1.24, 1.98, -0.36)
C8: at (-0.72, 0.24, 0.81)
C9: at (-1.87, -1.80, 0.18)
H10: at (-2.87, 0.80, -1.77)
C11: at (0.44, 0.63, 2.96)
C12: at (1.08, 2.03, 1.03)
C13: at (-2.33, 0.26, -1.00)
C14: at (-1.41, 0.92, -0.19)
H15: at (3.36, -1.15, -0.90)
H16: at (0.81, 0.17, -2.08)
N17: at (-4.27, -2.34, -2.32)
H18: at (-0.39, -1.68, 1.72)
F19: at (2.24, -0.49, -3.30)
H20: at (-2.03, -2.86, 0.30)
C21: at (2.58, -0.40, -0.99)
H22: at (1.88, 2.34, 1.70)
C23: at (2.52, 0.60, -0.11)
H24: at (0.47, 2.90, 0.79)
O25: at (1.62, 1.61, -0.23)
H26: at (1.20, 1.13, 3.55)
H27: at (-0.17, -0.11, 3.45)
C28: at (-3.50, -1.79, -1.65)

Bonds of each atom but hydrogen, with their lengths:
C1: C8 1.48, C11 1.34, C12 1.51
C2: C8 1.40, C9 1.39, H18 1.08
C3: F4 1.37, H16 1.08, F19 1.36, C21 1.48
F4: C3 1.37
C6: C9 1.40, C13 1.39, C28 1.44
C8: C1 1.48, C2 1.40, C14 1.39
C9: C2 1.39, C6 1.40, H20 1.08
C11: C1 1.34, H26 1.08, H27 1.08
C12: C1 1.51, H22 1.09, H24 1.09, O25 1.43
C13: C6 1.39, H10 1.08, C14 1.39
C14: H7 1.09, C8 1.39, C13 1.39
N17: C28 1.16
F19: C3 1.36
C21: C3 1.48, H15 1.09, C23 1.33
C23: H5 1.08, C21 1.33, O25 1.36
O25: C12 1.43, C23 1.36
C28: C6 1.44, N17 1.16

Double bonds: C1=C11, C21=C23
Triple bond: N17#C28
Aromatic bonds: C2:C8, C2:C9, C6:C9, C6:C13, C8:C14, C13:C14

SMILES: C=C(CO/C=C\C(F)F)c1ccc(C#N)cc1

Atoms in the order of the SMILES: C11, C1, C12, O25, C23, C21, C3, F4, F19, C8, C14, C13, C6, C28, N17, C9, C2


S1: at (-2.04, 1.97, 0.92)
C2: at (-0.92, -0.51, 0.67)
N3: at (3.28, 0.53, -4.67)
H4: at (0.42, -2.90, 2.17)
C5: at (0.01, -0.29, -0.48)
H6: at (-0.80, 1.25, 2.86)
H7: at (1.21, -1.92, 0.93)
H8: at (-1.19, -1.43, -1.85)
H9: at (1.20, -1.40, 2.63)
C10: at (0.61, -1.89, 1.84)
C11: at (1.16, 0.48, -0.33)
H12: at (2.90, 1.30, -1.30)
C13: at (1.70, 0.14, -2.65)
C14: at (0.54, -0.63, -2.81)
H15: at (-1.41, 2.91, 2.99)
H16: at (0.31, -1.06, -3.78)
C17: at (-1.65, 1.90, 2.67)
N18: at (-0.66, -1.20, 1.71)
C19: at (2.57, 0.36, -3.77)
H20: at (-2.93, -0.23, 1.33)
H21: at (-2.50, 1.54, 3.24)
H22: at (-2.67, 0.13, -0.40)
C23: at (-0.30, -0.83, -1.73)
C24: at (2.01, 0.70, -1.41)
C25: at (-2.24, 0.20, 0.60)
H26: at (1.39, 0.91, 0.63)

Bonds of each atom but hydrogen, with their lengths:
S1: C17 1.79, C25 1.81
C2: C5 1.50, N18 1.27, C25 1.50
N3: C19 1.16
C5: C2 1.50, C11 1.39, C23 1.40
C10: H4 1.08, H7 1.09, H9 1.10, N18 1.45
C11: C5 1.39, C24 1.39, H26 1.08
C13: C14 1.40, C19 1.44, C24 1.40
C14: C13 1.40, H16 1.09, C23 1.38
C17: S1 1.79, H6 1.09, H15 1.09, H21 1.08
N18: C2 1.27, C10 1.45
C19: N3 1.16, C13 1.44
C23: C5 1.40, H8 1.08, C14 1.38
C24: C11 1.39, H12 1.08, C13 1.40
C25: S1 1.81, C2 1.50, H20 1.09, H22 1.09

Double bond: C2=N18
Triple bond: N3#C19
Aromatic bonds: C5:C11, C5:C23, C11:C24, C13:C14, C13:C24, C14:C23

SMILES: C/N=C(/CSC)c1ccc(C#N)cc1

Atoms in the order of the SMILES: C10, N18, C2, C25, S1, C17, C5, C23, C14, C13, C19, N3, C24, C11


H1: at (-0.49, 1.24, 1.07)
F2: at (2.69, -1.26, -1.65)
H3: at (-1.53, 1.41, -1.20)
H4: at (3.49, -0.53, 0.04)
Cl5: at (1.46, -0.73, 1.94)
H6: at (3.61, 0.51, -1.41)
H7: at (0.60, -1.33, -0.14)
H8: at (1.89, 1.42, 0.09)
H9: at (-3.18, 1.02, 0.64)
H10: at (-1.35, -0.35, -1.41)
C11: at (0.72, -0.36, 0.34)
C12: at (-2.73, 0.11, 0.22)
C13: at (2.96, -0.16, -0.84)
H14: at (-3.52, -0.51, -0.19)
C15: at (1.66, 0.51, -0.47)
C16: at (-1.75, -0.54, 1.22)
H17: at (1.15, 0.81, -1.39)
H18: at (-1.61, -1.60, 1.01)
H19: at (-1.91, -0.40, 2.28)
C20: at (-0.62, 0.28, 0.55)
C21: at (-1.53, 0.45, -0.69)

Bonds of each atom but hydrogen, with their lengths:
F2: C13 1.39
Cl5: C11 1.80
C11: Cl5 1.80, H7 1.09, C15 1.52, C20 1.50
C12: H9 1.10, H14 1.08, C16 1.54, C21 1.54
C13: F2 1.39, H4 1.09, H6 1.09, C15 1.51
C15: H8 1.09, C11 1.52, C13 1.51, H17 1.09
C16: C12 1.54, H18 1.09, H19 1.08, C20 1.55
C20: H1 1.10, C11 1.50, C16 1.55, C21 1.55
C21: H3 1.09, H10 1.09, C12 1.54, C20 1.55

SMILES: FCC[C@@H](Cl)C1CCC1

Atoms in the order of the SMILES: F2, C13, C15, C11, Cl5, C20, C21, C12, C16


H1: at (1.10, 2.10, 1.52)
F2: at (-2.31, -0.46, 1.46)
S3: at (0.56, 1.54, -0.76)
H4: at (2.56, 1.98, 0.51)
C5: at (-0.08, -1.04, -1.32)
H6: at (0.26, -2.07, -1.30)
O7: at (0.48, -0.16, 2.09)
C8: at (-1.52, -0.95, -0.77)
H9: at (-1.94, 0.03, -0.99)
C10: at (-1.32, -1.06, 0.73)
C11: at (1.52, 2.31, 0.55)
C12: at (0.75, -0.22, -0.33)
H13: at (-1.26, -2.10, 1.04)
H14: at (0.01, -0.67, -2.34)
H15: at (-2.17, -1.71, -1.17)
H16: at (1.48, 3.38, 0.36)
C17: at (0.05, -0.43, 1.00)
H18: at (1.81, -0.48, -0.29)

Bonds of each atom but hydrogen, with their lengths:
F2: C10 1.37
S3: C11 1.80, C12 1.82
C5: H6 1.08, C8 1.54, C12 1.53, H14 1.09
O7: C17 1.20
C8: C5 1.54, H9 1.09, C10 1.52, H15 1.08
C10: F2 1.37, C8 1.52, H13 1.09, C17 1.53
C11: H1 1.08, S3 1.80, H4 1.09, H16 1.09
C12: S3 1.82, C5 1.53, C17 1.52, H18 1.09
C17: O7 1.20, C10 1.53, C12 1.52

Double bond: O7=C17

SMILES: CS[C@@H]1CC[C@H](F)C1=O

Atoms in the order of the SMILES: C11, S3, C12, C5, C8, C10, F2, C17, O7


H1: at (0.47, -2.00, 3.10)
H2: at (1.90, -0.23, 1.47)
Cl3: at (-0.80, 3.39, -3.18)
C4: at (0.97, -0.61, 1.86)
C5: at (-0.55, 2.09, -2.07)
C6: at (0.44, 1.15, -2.33)
O7: at (1.29, -1.69, 2.71)
C8: at (-1.14, 0.94, -0.05)
O9: at (0.72, -2.18, 0.07)
C10: at (-1.34, 1.99, -0.94)
H11: at (0.45, 0.18, 2.40)
C12: at (-0.15, -0.01, -0.30)
H13: at (-2.11, 2.73, -0.75)
O14: at (-1.10, -1.53, 1.34)
C15: at (0.10, -1.10, 0.71)
H16: at (-1.76, 0.85, 0.83)
H17: at (1.04, 1.24, -3.23)
H18: at (-1.61, -2.00, 0.67)
H19: at (1.40, -0.64, -1.63)
C20: at (0.64, 0.10, -1.44)
H21: at (1.13, -2.70, 0.77)

Bonds of each atom but hydrogen, with their lengths:
Cl3: C5 1.73
C4: H2 1.08, O7 1.41, H11 1.09, C15 1.52
C5: Cl3 1.73, C6 1.39, C10 1.38
C6: C5 1.39, H17 1.09, C20 1.39
O7: H1 0.96, C4 1.41
C8: C10 1.39, C12 1.39, H16 1.08
O9: C15 1.40, H21 0.96
C10: C5 1.38, C8 1.39, H13 1.08
C12: C8 1.39, C15 1.51, C20 1.39
O14: C15 1.42, H18 0.96
C15: C4 1.52, O9 1.40, C12 1.51, O14 1.42
C20: C6 1.39, C12 1.39, H19 1.08

Aromatic bonds: C5:C6, C5:C10, C6:C20, C8:C10, C8:C12, C12:C20

SMILES: OCC(O)(O)c1ccc(Cl)cc1

Atoms in the order of the SMILES: O7, C4, C15, O14, O9, C12, C20, C6, C5, Cl3, C10, C8


H1: at (-0.65, 1.33, 0.18)
H2: at (0.65, -1.35, -0.47)
F3: at (0.77, -0.68, -2.95)
C4: at (0.70, 0.20, -1.91)
O5: at (-0.09, -0.31, 2.71)
H6: at (1.70, 0.58, -1.71)
H7: at (-0.94, -0.80, -1.03)
F8: at (-0.07, 1.24, -2.33)
O9: at (1.27, 0.92, 0.79)
H10: at (1.39, 0.72, 1.73)
H11: at (-2.22, -1.02, 2.23)
C12: at (0.05, -0.48, -0.74)
O13: at (-1.89, -0.63, 1.41)
C14: at (-0.65, -0.19, 1.65)
C15: at (-0.02, 0.48, 0.45)

Bonds of each atom but hydrogen, with their lengths:
F3: C4 1.36
C4: F3 1.36, H6 1.09, F8 1.36, C12 1.50
O5: C14 1.20
F8: C4 1.36
O9: H10 0.97, C15 1.40
C12: H2 1.09, C4 1.50, H7 1.08, C15 1.53
O13: H11 0.97, C14 1.34
C14: O5 1.20, O13 1.34, C15 1.51
C15: H1 1.09, O9 1.40, C12 1.53, C14 1.51

Double bond: O5=C14

SMILES: O=C(O)[C@@H](O)CC(F)F

Atoms in the order of the SMILES: O5, C14, O13, C15, O9, C12, C4, F3, F8